Electron affinities of radicals, computed (isolated molecules, 298.15 K, ±0.5 kcal/mol):

radical: anion | electron affinity (kcal/mol)
[CH2]C(=O)c1ccc(C2CCC2)o1: [CH2-]C(=O)c1ccc(C2CCC2)o1 | 46.7